Bond dissociation enthalpy by substituent (calculated, isolated molecules, 298.15 K, from a machine-learned potential, ±0.03 eV):

substituent      molecule                product                         bond dissociation enthalpy (eV)
methyl           CCNCCc1ccccc1           CC[NH] + [CH2]Cc1ccccc1         3.604
acetyl           CC(=O)CNCCc1ccccc1      CC(=O)C[NH] + [CH2]Cc1ccccc1    3.621
ethyl            CCCNCCc1ccccc1          CCC[NH] + [CH2]Cc1ccccc1        3.631
H                CNCCc1ccccc1            C[NH] + [CH2]Cc1ccccc1          3.638
phenyl           c1ccc(CCNCc2ccccc2)cc1  [CH2]Cc1ccccc1 + [NH]Cc1ccccc1  3.683
dimethylamino    CN(C)CNCCc1ccccc1       CN(C)C[NH] + [CH2]Cc1ccccc1     3.686
trifluoromethyl  FC(F)(F)CNCCc1ccccc1    [NH]CC(F)(F)F + [CH2]Cc1ccccc1  3.719
acetoxy          CC(=O)OCNCCc1ccccc1     CC(=O)OC[NH] + [CH2]Cc1ccccc1   3.835